Enthalpies of homolysis, computed (isolated molecules, 298.15 K, ±0.5 kcal/mol)

COC1C=CCC=C1:

bond	radicals formed	enthalpy of homolysis (kcal/mol)
C-O	methoxy radical (C[O]) + [CH]1C=CCC=C1	61.6
C-H	CO[C]1C=CCC=C1 + hydrogen atom ([H])	73.1
C-H	COC1C=C[CH]C=C1 + hydrogen atom ([H])	76.2
C-O	methyl radical ([CH3]) + [O]C1C=CCC=C1	83.9
C-H	[CH2]OC1C=CCC=C1 + hydrogen atom ([H])	96.0
C-H	COC1C=[C]CC=C1 + hydrogen atom ([H])	109.4
C-H	COC1[C]=CCC=C1 + hydrogen atom ([H])	110.6

COCC1C=CCC=C1:

bond	radicals formed	enthalpy of homolysis (kcal/mol)
C-C	[CH2]OC + [CH]1C=CCC=C1	62.1
C-H	COC[C]1C=CCC=C1 + hydrogen atom ([H])	75.3
C-H	COCC1C=C[CH]C=C1 + hydrogen atom ([H])	75.8
C-O	methyl radical ([CH3]) + [O]CC1C=CCC=C1	83.6
C-O	methoxy radical (C[O]) + [CH2]C1C=CCC=C1	86.8
C-H	CO[CH]C1C=CCC=C1 + hydrogen atom ([H])	95.3
C-H	[CH2]OCC1C=CCC=C1 + hydrogen atom ([H])	96.2
C-H	COCC1C=[C]CC=C1 + hydrogen atom ([H])	109.7
C-H	COCC1[C]=CCC=C1 + hydrogen atom ([H])	109.8

CS(=O)C1C=CCC=C1:

bond	radicals formed	enthalpy of homolysis (kcal/mol)
C-S	C[S]=O + [CH]1C=CCC=C1	31.6
C-S	methyl radical ([CH3]) + O=[S]C1C=CCC=C1	55.4
C-H	CS(=O)C1C=C[CH]C=C1 + hydrogen atom ([H])	73.8
C-H	CS(=O)[C]1C=CCC=C1 + hydrogen atom ([H])	77.1
C-H	[CH2]S(=O)C1C=CCC=C1 + hydrogen atom ([H])	101.3
C-H	CS(=O)C1C=[C]CC=C1 + hydrogen atom ([H])	110.2
C-H	CS(=O)C1[C]=CCC=C1 + hydrogen atom ([H])	110.9